Distorted molecules, computed forces (eV/Å, ±0.009) and positions (Å). Atoms in the order of the SMILES, hydrogens last

## C/N=C(\CC(F)F)c1ccc(OC)cc1

Energy above the relaxed shape: 0.606 eV

28
forces, positions
C 0.092 0.141 -1.813 -0.499 -2.325 -3.031
N -1.052 1.079 2.247 0.148 -1.569 -1.997
C 0.376 -2.058 -3.685 -0.582 -1.140 -0.972
C -1.756 0.492 0.665 -2.033 -1.450 -0.858
C 0.494 -0.738 1.371 -2.914 -0.202 -1.138
F -0.079 0.105 -0.971 -2.786 0.180 -2.405
F 0.599 0.098 -0.156 -4.237 -0.501 -0.911
C 3.270 2.067 1.306 0.007 -0.316 0.000
C -1.231 -0.862 0.283 -0.525 -0.079 1.259
C -0.310 0.194 0.867 0.116 0.680 2.213
C -1.726 -1.277 -0.492 1.344 1.288 1.939
O 1.568 1.488 1.748 1.852 1.998 2.907
C -0.901 0.288 -1.420 3.116 2.628 2.680
C 2.102 0.806 -1.069 1.902 1.081 0.697
C -3.018 -1.191 0.411 1.305 0.302 -0.251
H -0.219 -0.138 0.293 -0.834 -3.307 -2.715
H -0.770 0.297 0.535 0.272 -2.529 -3.818
H 0.918 -0.569 0.516 -1.367 -1.780 -3.514
H 0.244 -0.258 -0.273 -2.401 -2.205 -1.536
H 0.208 0.301 -0.478 -2.303 -1.812 0.155
H -0.264 -0.010 0.092 -2.624 0.642 -0.513
H 0.667 0.532 -0.098 -1.473 -0.582 1.538
H 0.396 0.033 -0.658 -0.340 0.795 3.211
H -0.048 0.232 1.114 3.408 3.191 3.525
H -0.037 -0.098 0.057 3.026 3.337 1.848
H 0.444 -0.648 0.004 3.876 1.926 2.415
H -0.753 -0.380 0.297 2.865 1.558 0.426
H 0.791 0.075 -0.693 1.663 0.121 -1.228

## CN(C)[C@](O)(C#N)CC1CCC1

Energy above the relaxed shape: 0.356 eV

28
forces, positions
C -3.846 3.376 -2.800 -0.294 -2.432 -0.074
N -0.085 0.184 0.047 -0.744 -1.332 0.771
C -0.003 -0.018 -0.020 -1.534 -1.849 1.881
C -0.058 -0.030 -0.026 0.332 -0.465 1.195
O 0.045 -0.018 -0.007 1.303 -1.092 2.030
C 0.001 0.002 0.011 -0.271 0.663 1.955
N -0.002 0.005 0.002 -0.702 1.535 2.580
C 0.023 0.009 -0.006 1.129 0.101 0.020
C -0.022 -0.016 -0.006 0.300 0.767 -1.054
C -0.015 0.002 -0.009 1.053 1.388 -2.251
C 0.022 0.015 0.009 -0.003 2.514 -2.267
C 0.017 -0.003 -0.009 -0.330 2.159 -0.801
H 4.051 -3.652 2.890 0.337 -3.007 0.374
H -0.075 0.055 -0.074 0.154 -2.058 -0.989
H -0.038 0.075 -0.058 -1.168 -3.022 -0.347
H 0.005 -0.003 0.004 -1.880 -1.032 2.511
H -0.014 0.003 0.015 -0.981 -2.571 2.497
H 0.018 0.009 0.007 -2.407 -2.357 1.478
H -0.013 -0.004 0.016 0.905 -1.289 2.881
H -0.002 0.000 0.001 1.843 0.813 0.437
H -0.006 0.007 -0.001 1.718 -0.720 -0.392
H 0.009 0.006 0.003 -0.473 0.087 -1.416
H -0.002 -0.005 0.005 1.181 0.783 -3.147
H 0.008 0.009 0.003 2.025 1.768 -1.935
H -0.002 -0.005 -0.003 -0.833 2.268 -2.927
H -0.006 -0.010 0.002 0.335 3.525 -2.483
H -0.008 -0.005 0.007 -1.365 2.202 -0.473
H -0.003 0.007 -0.002 0.283 2.737 -0.109

## O=CC[C@H](C[C@H]1CO1)c1ccc(F)cc1

Energy above the relaxed shape: 2.280 eV

28
forces, positions
O 1.596 -3.274 -16.187 -1.556 -2.628 -1.280
C -2.927 3.592 17.738 -1.642 -2.450 -0.231
C -3.451 -2.553 1.558 -1.221 -1.065 0.475
C 3.384 2.096 -4.192 -0.344 -0.335 -0.349
C -3.062 -0.589 0.676 1.233 -0.761 -0.298
C 1.952 0.386 1.256 1.349 -2.244 -0.530
C -1.972 -1.447 -1.748 2.423 -3.022 0.189
O 0.840 -0.275 0.131 0.986 -3.073 0.554
C 0.638 0.558 -0.293 -0.440 1.161 -0.152
C -0.132 -1.936 1.083 -0.644 2.099 -1.235
C 0.732 2.312 -0.054 -0.766 3.428 -0.989
C -0.340 -0.372 0.181 -0.523 3.921 0.317
F 0.079 -1.029 -0.037 -0.603 5.275 0.511
C -0.478 -1.977 -3.406 -0.270 3.072 1.404
C -0.499 2.304 -0.067 -0.210 1.635 1.142
H 1.129 0.668 -1.010 -2.274 -3.129 0.529
H 1.614 -0.894 -0.314 -2.236 -0.522 0.655
H -0.002 -0.105 0.486 -0.807 -1.306 1.441
H -0.315 0.349 0.647 -0.565 -0.562 -1.423
H 0.407 0.364 -0.360 1.762 -0.179 -1.020
H 0.920 0.080 0.568 1.474 -0.514 0.714
H -0.254 -0.425 -0.947 1.020 -2.591 -1.472
H 0.688 0.923 0.976 3.029 -2.574 0.909
H -0.786 1.100 0.305 2.848 -3.978 -0.226
H -0.017 -0.280 0.181 -0.757 1.763 -2.260
H -0.003 -0.768 1.168 -0.893 4.149 -1.843
H 0.374 0.867 2.128 -0.223 3.448 2.355
H -0.115 0.323 -0.466 -0.030 0.954 1.984

## COc1cccc(/C=C/c2ccco2)c1

Energy above the relaxed shape: 3.265 eV

27
forces, positions
C -1.575 3.777 -3.026 2.453 -0.235 -3.186
O 0.957 -5.542 5.205 2.862 -1.213 -2.459
C 6.890 -2.350 -5.845 2.163 -1.496 -1.150
C -0.364 0.992 -0.864 2.747 -2.576 -0.469
C 0.382 -1.847 1.168 2.153 -2.831 0.713
C -3.005 4.434 0.099 1.078 -2.140 1.170
C 2.298 -3.340 -0.338 0.570 -0.940 0.450
C 1.714 -2.930 1.021 -0.563 -0.220 0.969
C -3.936 3.509 2.064 -1.095 0.770 0.352
C -1.077 -1.159 2.917 -2.165 1.601 0.926
C 5.203 1.081 -8.874 -2.891 2.699 0.609
C -6.053 -0.589 8.064 -3.804 3.025 1.438
C 2.619 2.686 -5.314 -3.782 2.023 2.522
O 1.047 -2.199 -0.153 -2.723 1.267 2.190
C -6.033 2.615 5.060 1.236 -0.694 -0.842
H -0.216 0.229 -0.324 2.588 0.727 -2.664
H -0.728 0.213 0.408 3.110 -0.232 -4.088
H 0.724 0.243 -0.071 1.372 -0.328 -3.487
H -0.032 0.156 -0.173 3.580 -3.139 -0.854
H 0.321 -0.311 0.167 2.478 -3.656 1.316
H 0.572 -0.350 -0.719 0.584 -2.292 2.150
H -0.073 -0.015 0.290 -0.987 -0.582 1.887
H 1.508 0.986 -3.106 -0.758 1.241 -0.467
H -0.432 -1.074 2.108 -2.691 3.258 -0.403
H 0.099 0.429 -0.657 -4.554 3.786 1.506
H -0.893 -0.188 1.562 -4.220 1.843 3.437
H 0.085 0.543 -0.672 0.847 0.096 -1.427